Dissociation curves, calculated (isolated molecules, molecules kept rigid in the shapes that they have in contact, zero with the same shapes far apart, ±0.004 eV)

C#CCl and CC (ethane), Cl···C

| distance (Å) | interaction energy (eV) |
| --- | --- |
| 3.46 | -0.026 |
| 3.66 | -0.055 |
| 3.86 | -0.061 |
| 4.06 | -0.058 |
| 4.26 | -0.050 |
| 4.56 | -0.038 |
| 4.86 | -0.028 |
| 5.36 | -0.016 |
| 5.86 | -0.009 |
| 6.86 | -0.004 |
| 7.86 | -0.002 |
| 9.86 | 0.000 |

CC(=O)P(C)C and O=c1cc[nH]c(=O)[nH]1 (uracil), O···H

| distance (Å) | interaction energy (eV) |
| --- | --- |
| 1.51 | -0.179 |
| 1.71 | -0.390 |
| 1.91 | -0.436 |
| 2.11 | -0.411 |
| 2.31 | -0.359 |
| 2.61 | -0.276 |
| 2.91 | -0.206 |
| 3.41 | -0.124 |
| 3.91 | -0.076 |
| 4.91 | -0.031 |
| 5.91 | -0.014 |
| 7.91 | -0.005 |

FC/C=C/CBr and CCl (chloromethane), Br···Cl

| distance (Å) | interaction energy (eV) |
| --- | --- |
| 3.76 | -0.171 |
| 3.96 | -0.206 |
| 4.16 | -0.215 |
| 4.36 | -0.209 |
| 4.56 | -0.196 |
| 4.86 | -0.170 |
| 5.16 | -0.143 |
| 5.66 | -0.103 |
| 6.16 | -0.073 |
| 7.16 | -0.038 |
| 8.16 | -0.021 |
| 10.16 | -0.008 |